A molecule relaxed and distorted: computed positions (pm); atoms in the order of the SMILES, hydrogens last

C=C(/C=C/c1ccc(C#N)cc1)c1ccco1

347 zJ higher:
28
positions
C -275.0 24.0 -240.5
C -216.3 16.1 -113.3
C -67.0 24.6 -105.9
C 13.0 -19.3 -4.2
C 155.8 -14.3 -5.2
C 222.7 -85.7 107.0
C 364.9 -83.0 108.4
C 429.7 -7.4 11.1
C 579.2 -14.6 27.6
N 690.3 -11.6 28.5
C 368.5 57.6 -88.7
C 235.7 63.0 -96.6
C -294.7 8.5 10.0
C -274.0 49.8 130.0
C -392.2 19.0 211.2
C -473.5 -41.4 118.9
O -415.2 -40.4 -8.4
H -215.2 29.3 -332.7
H -376.7 18.4 -244.8
H -27.4 55.4 -197.7
H -41.5 -53.8 83.6
H 162.0 -135.0 178.3
H 411.4 -132.3 181.2
H 420.1 114.0 -165.5
H 189.1 115.5 -174.7
H -180.8 98.2 170.8
H -419.5 27.4 301.2
H -579.1 -74.9 126.5

Relaxed:
28
positions
C -274.8 23.0 -236.3
C -213.6 17.5 -116.4
C -67.7 23.1 -109.9
C 8.7 -14.3 -5.8
C 154.9 -10.9 -2.5
C 221.3 -79.5 99.8
C 359.7 -80.8 107.5
C 434.7 -12.2 12.0
C 577.9 -12.7 19.0
N 693.5 -13.0 24.5
C 370.0 57.7 -90.3
C 231.8 58.4 -96.9
C -292.4 6.7 6.1
C -271.8 45.5 135.2
C -392.2 15.9 206.4
C -476.6 -38.6 115.7
O -418.0 -44.9 -6.6
H -216.5 30.6 -326.9
H -382.3 18.6 -244.8
H -20.1 56.3 -201.4
H -39.0 -54.3 82.8
H 163.3 -132.8 173.9
H 409.9 -134.3 186.8
H 428.7 111.6 -163.3
H 183.4 114.8 -175.3
H -183.4 92.8 173.9
H -412.7 32.9 310.6
H -576.6 -77.3 121.7